Calculated conformers of CN(c1ccc(C[C@@H]2CS[C@@H]3CCO[C@@H]23)o1)[C@]1(N)C[C@@H]1C=O (isolated molecules, atoms numbered as in the SMILES, hydrogens last, ±0.1 kcal/mol):

conformer: shape, relative energy (kcal/mol)
1: C1-N2-C3-C4 -140°; C5-C6-C7-C8 -113°; C6-C7-C8-C9 169°; C1-N2-C17-N18 65°; N2-C17-N18-H39 -68°, 0.00
2: C1-N2-C3-C4 150°; C5-C6-C7-C8 122°; C6-C7-C8-C9 -59°; C1-N2-C17-N18 -64°; N2-C17-N18-H39 -57°, 0.14
3: C1-N2-C3-C4 -154°; C5-C6-C7-C8 90°; C6-C7-C8-C9 177°; C1-N2-C17-N18 68°; N2-C17-N18-H39 -66°, 0.71
4: C1-N2-C3-C4 2°; C5-C6-C7-C8 102°; C6-C7-C8-C9 -169°; C1-N2-C17-N18 127°; N2-C17-N18-H39 -57°, 1.01